Bonds broken and formed (computed, gas phase, 298.15 K, bond dissociation enthalpies in kJ/mol, ±3 kJ/mol):

COC(=O)CNS(=O)(=O)CC(=O)OC + CCl → COC(=O)CNS(C)(=O)=O + COC(=O)CCl: ΔH 7.5 kJ/mol
  broken: S-C in COC(=O)CNS(=O)(=O)CC(=O)OC 289.3, C-Cl in CCl 349.7
  formed: S-C in COC(=O)CNS(C)(=O)=O 312.6, C-Cl in COC(=O)CCl 318.9

COC(=O)CNS(=O)(=O)CCN + ClCl → COC(=O)CNS(=O)(=O)CC(N)Cl + Cl: ΔH -143.5 kJ/mol
  broken: C-H in COC(=O)CNS(=O)(=O)CCN 379.2, Cl-Cl in ClCl 242.0
  formed: C-Cl in COC(=O)CNS(=O)(=O)CC(N)Cl 333.6, H-Cl in Cl 431.1

COC(=O)CNS(=O)(=O)CNC(C)=O + Cl → CC(=O)Cl + COC(=O)CNS(=O)(=O)CN: ΔH 60.0 kJ/mol
  broken: C-N in COC(=O)CNS(=O)(=O)CNC(C)=O 412.8, Cl-H in Cl 431.1
  formed: C-Cl in CC(=O)Cl 352.4, N-H in COC(=O)CNS(=O)(=O)CN 431.5

COC(=O)CNS(=O)(=O)CS(C)(=O)=O + OO → COC(=O)O + CS(=O)(=O)CS(=O)(=O)NCO: ΔH -293.5 kJ/mol
  broken: C-C in COC(=O)CNS(=O)(=O)CS(C)(=O)=O 360.8, O-O in OO 209.5
  formed: C-O in COC(=O)O 468.3, C-O in CS(=O)(=O)CS(=O)(=O)NCO 395.5